## Isomers of C8H13N, computed (gas phase, 298.15 K, machine-learned potential, ±0.19 kcal/mol)

isomer,relative enthalpy (kcal/mol)
C[C@@H]1CC[C@@H](CC#N)C1,0.0
C[C@@H]1CC[C@H](CC#N)C1,0.1